Calculated geometry (isolated molecules, Å, at the energy minimum):

CC(=O)Oc1ncc(C(F)(F)F)cn1, C7H5F3N2O2:

19
CC(=O)Oc1ncc(C(F)(F)F)cn1 C7H5F3N2O2
F -4.1839 -0.2557 -0.4011
F -3.4049 -1.8317 -1.6526
H -2.4523 1.3761 0.4575
H 4.3313 0.3222 0.7925
C 2.3049 0.0411 1.3470
N 0.4493 -0.6130 -0.9932
C 3.6957 0.4854 1.6598
C -1.8916 -0.2203 -0.8803
H -0.9069 -1.7147 -2.0843
C 0.5515 0.3736 -0.1175
O 1.6540 -0.7734 1.9321
N -0.4102 1.1057 0.4205
H 4.0667 -0.0718 2.5117
C -0.7919 -0.9076 -1.3738
C -1.6452 0.7980 0.0291
O 1.8281 0.7118 0.2481
F -3.6095 0.1625 -2.4312
H 3.6942 1.5514 1.8763
C -3.2791 -0.5397 -1.3406

Rotational constants (GHz): 2.205, 0.310, 0.304

COC(=O)[C@@]1(C(=O)OCS)N[C@H](C(C)(C)C)[C@@H](F)[C@@H]1S(N)(=O)=O, C12H21FN2O6S2:

44
COC(=O)[C@@]1(C(=O)OCS)N[C@H](C(C)(C)C)[C@@H](F)[C@@H]1S(N)(=O)=O C12H21FN2O6S2
S 0.8148 1.3056 -2.4565
C -0.3921 1.7213 2.2000
H 1.3759 2.9822 2.3811
H -1.7416 1.6390 3.8873
H 0.2323 3.1220 3.7170
H -1.9037 -2.7953 -3.4173
H 1.2797 1.7046 3.5908
C 0.5499 -3.9078 1.1604
H -2.1507 0.5005 2.6127
H 2.1322 -0.1010 -1.1988
C 0.1213 -0.6909 -0.5890
C -0.7687 -1.1676 -1.7414
H -1.3946 1.4387 -2.1558
C -0.8558 -2.5720 -3.5986
S -0.0924 -4.0435 -4.2533
O -0.2184 -2.2094 -2.3577
C 0.6910 2.4224 3.0179
H -1.9469 2.2669 0.7889
H 1.3219 -3.6676 1.8861
C 0.2820 0.7069 1.2675
H -0.7673 -1.7295 -4.2777
N -0.5870 2.0474 -2.0680
O -1.8163 -0.6583 -2.0437
H -0.6680 2.9279 -2.5570
C 1.2882 1.2694 0.2588
F 2.5681 1.2038 0.7763
H 1.0956 2.3092 0.0070
O 1.7892 2.3407 -2.5737
H -0.7746 0.1769 3.6830
H 0.8572 0.0097 1.8986
H -0.5793 3.3780 0.7930
C -1.2090 2.7521 1.4250
N -0.6684 0.0061 0.4049
C -1.3180 0.9585 3.1484
H -1.7268 3.4067 2.1271
C 0.8582 -1.9188 -0.0170
H -1.2633 -0.6327 0.9154
C 1.1740 0.3707 -0.9810
O 0.6510 0.3510 -3.5111
O 2.0337 -2.1406 -0.1075
O -0.0163 -2.7009 0.6267
H 0.9796 -4.4991 0.3566
H 1.0374 -3.4514 -4.6548
H -0.2738 -4.4320 1.6295

Rotational constants (GHz): 0.326, 0.178, 0.145

COC(=O)[C@@]1(C(=O)OCS)N[C@H](C(C)(C)C)[C@@H](F)[C@H]1S(N)(=O)=O, C12H21FN2O6S2:

44
COC(=O)[C@@]1(C(=O)OCS)N[C@H](C(C)(C)C)[C@@H](F)[C@H]1S(N)(=O)=O C12H21FN2O6S2
N 1.5082 -3.4030 -0.6950
H 0.6294 0.5824 -2.5796
O 1.7082 -2.1645 -2.8187
H 4.2122 1.0918 2.1650
C 1.7335 -0.7752 1.4098
H -0.2489 -1.2133 -1.3104
H 3.6549 -0.3139 3.1217
H -1.7044 0.1900 -2.4581
C -0.6045 -1.5005 1.1503
H -3.1195 1.1174 -1.9851
H -1.9422 3.2146 -2.8753
O 3.1859 -1.6379 -0.8822
C 0.4609 -0.5518 0.5893
H -2.3091 0.1060 -0.7907
C -1.2745 1.9586 -1.2516
H -3.5782 -1.9938 1.3960
H -0.5030 2.2854 -3.2725
C 0.6832 -0.8093 -0.9147
O 2.4499 0.3249 1.5518
O -1.1964 -2.3396 0.5182
S 1.9213 -2.0107 -1.4187
H 4.3138 -0.5605 1.4857
O 2.0228 -1.8615 1.8521
H -0.3796 3.6896 -2.2102
H 0.6786 2.4019 -0.4908
H 0.5784 -3.7194 -0.9330
H -1.8011 -3.0127 2.7866
H -1.4041 3.6437 0.1119
C -2.1454 0.7671 -1.6429
O -0.8375 -1.2202 2.4334
C 0.0716 1.5068 -0.6491
H -1.7933 -1.8044 4.1009
C 0.8977 0.5704 -1.5270
F 2.2279 0.9441 -1.4415
H -2.9422 3.1736 -0.6132
H -2.2411 2.1881 0.6761
C -2.0087 2.7898 -0.2012
C -1.0029 2.8338 -2.4741
C -1.9059 -1.9619 3.0346
H 0.2191 1.3109 1.4194
N -0.1035 0.7868 0.6222
S -3.5391 -1.3709 2.5783
C 3.7522 0.1123 2.1277
H 1.6754 -3.3650 0.3047

Rotational constants (GHz): 0.260, 0.213, 0.165